Molecules relaxed and distorted: calculated positions (Å); atoms in the order of the SMILES, hydrogens last

## C=CC[C@H]1CC[C@H]1SC

4.727 eV higher:
atom x y z
C1 -3.298 -0.068 0.770
C2 -2.066 -0.030 1.309
C3 -1.019 0.555 0.442
C4 0.209 -0.634 0.320
C5 -0.293 -1.690 -0.840
C6 0.588 -0.917 -1.879
C7 1.320 -0.251 -0.749
S8 1.741 1.683 -1.095
C9 2.638 1.745 0.675
H10 -4.075 -0.583 1.564
H11 -3.535 0.263 -0.079
H12 -1.806 -0.434 2.238
H13 -1.182 0.875 -0.487
H14 -0.371 1.416 0.984
H15 0.573 -0.863 1.338
H16 0.222 -2.535 -0.670
H17 -1.575 -1.722 -1.042
H18 0.988 -1.342 -2.601
H19 -0.036 -0.216 -2.479
H20 2.217 -0.716 -0.472
H21 3.023 2.913 0.560
H22 3.550 1.059 0.585
H23 2.069 1.580 1.502

Relaxed:
atom x y z
C1 -3.287 -0.127 0.872
C2 -2.029 -0.042 1.302
C3 -0.889 0.490 0.493
C4 0.165 -0.583 0.250
C5 -0.270 -1.624 -0.810
C6 0.513 -0.827 -1.878
C7 1.301 -0.167 -0.731
S8 1.754 1.551 -0.964
C9 2.688 1.797 0.556
H10 -4.071 -0.529 1.496
H11 -3.561 0.211 -0.119
H12 -1.789 -0.393 2.302
H13 -1.259 0.875 -0.459
H14 -0.424 1.334 1.009
H15 0.508 -0.985 1.203
H16 0.175 -2.601 -0.631
H17 -1.342 -1.741 -0.954
H18 1.088 -1.380 -2.617
H19 -0.122 -0.104 -2.389
H20 2.206 -0.737 -0.515
H21 3.035 2.827 0.565
H22 3.549 1.131 0.589
H23 2.060 1.628 1.429

## COc1ccc(COO)cc1

3.428 eV higher:
atom x y z
C1 0.213 1.098 -3.486
O2 -0.822 0.547 -2.554
C3 -0.626 0.385 -1.366
C4 0.739 0.480 -0.780
C5 0.888 0.395 0.566
C6 -0.050 0.011 1.386
C7 0.266 -0.290 2.877
O8 0.964 -1.386 3.106
O9 0.337 -2.550 2.810
C10 -1.451 -0.329 0.710
C11 -1.589 -0.028 -0.588
H12 1.048 0.446 -3.523
H13 0.529 1.942 -3.167
H14 -0.174 1.232 -4.413
H15 1.526 0.953 -1.283
H16 1.905 0.585 1.057
H17 -0.733 -0.297 3.440
H18 0.770 0.617 3.329
H19 0.484 -2.633 1.743
H20 -2.211 -0.743 1.378
H21 -2.495 -0.259 -1.050

Relaxed:
atom x y z
C1 0.240 1.064 -3.484
O2 -0.797 0.596 -2.644
C3 -0.492 0.402 -1.335
C4 0.764 0.631 -0.778
C5 0.957 0.408 0.584
C6 -0.074 -0.043 1.399
C7 0.166 -0.311 2.855
O8 1.002 -1.443 3.079
O9 0.247 -2.603 2.655
C10 -1.323 -0.276 0.819
C11 -1.536 -0.056 -0.531
H12 1.068 0.355 -3.522
H13 0.609 2.036 -3.153
H14 -0.198 1.161 -4.472
H15 1.586 0.986 -1.379
H16 1.936 0.586 1.013
H17 -0.775 -0.448 3.388
H18 0.729 0.500 3.321
H19 0.527 -2.676 1.735
H20 -2.136 -0.637 1.436
H21 -2.501 -0.231 -0.984